**Reaction thermochemistry (calculated, isolated molecules, 298.15 K, ±0.4 to 1.1 kcal/mol)**

reaction	type	reaction enthalpy (kcal/mol)	Gibbs energy of reaction (kcal/mol)
NCc1cccc(C=CCC(N)=O)c1 + chlorine (ClCl) → NC(=O)CC=Cc1cccc(C(N)Cl)c1 + hydrogen chloride (Cl)	chlorination of a saturated carbon	-32.7	-33.2
CS(=O)(=O)c1ccnc2ncccc12 + chlorine (ClCl) → O=S(=O)(CCl)c1ccnc2ncccc12 + hydrogen chloride (Cl)	chlorination of a saturated carbon	-22.5	-21.7
CSC1CC(C(C)=O)CO1 + hydroxylamine (NO) → CSC1CC(C(C)=NO)CO1 + water (O)	oxime formation	-10.0	-7.7
CN=CN(C)C + hydrogen ([H][H]) → CNCN(C)C	hydrogenation of the C=N bond	-11.5	-2.5
CS(=O)(=O)CNC(=O)C(N)C#N + water (O) → CS(=O)(=O)CNC(=O)C(N)C(N)=O	addition of water to the C≡N bond	-27.3	-15.2
C=CCC=Cc1cccc(Cc2ccccc2)c1 + chlorine (ClCl) → C=CC(Cl)C=Cc1cccc(Cc2ccccc2)c1 + hydrogen chloride (Cl)	chlorination of a saturated carbon	-29.8	-28.9
CCC1C=CC1 + hydrogen ([H][H]) → ethylcyclobutane (CCC1CCC1)	hydrogenation of the C=C bond	-32.6	-23.8
O=Cc1c[nH]c2cc(Cl)ccc12 + water (O) → OC(O)c1c[nH]c2cc(Cl)ccc12	hydration of the carbonyl group	-2.3	8.8
CCC[Si](C)(CNO)c1c(Br)c(C=O)cc2ncoc12 + chlorine (ClCl) → C[Si](CCCCl)(CNO)c1c(Br)c(C=O)cc2ncoc12 + hydrogen chloride (Cl)	chlorination of a saturated carbon	-28.7	-27.8
CC#CC=CC=O + 1,3-butadiene (C=CC=C) → CC#CC1CC=CCC1C=O	Diels-Alder reaction with 1,3-butadiene	-34.2	-19.8
CC(=O)Nc1ccc(C(N)=O)[nH]1 + nitric acid (O[N+](=O)[O-]) → CC(=O)Nc1[nH]c(C(N)=O)cc1[N+](=O)[O-] + water (O)	nitration of the aromatic ring with nitric acid	-35.8	-34.3
CS(=O)C(O)CC(=O)CCCO + methane (C) → CCC(=O)CCCO + CS(=O)CO	exchange of groups with methane	10.2	5.9